**Heats of reaction (computed, gas phase, 298.15 K, from a machine-learned potential, ±0.7 kcal/mol)**

reaction                                                                   type                                             ΔH (kcal/mol)
CC(C)c1nc(O)c[nH]1 + O[N+](=O)[O-] ⇌ CC(C)c1nc(O)c([N+](=O)[O-])[nH]1 + O  nitration of the aromatic ring with nitric acid  -33.2
CC(C)c1nc(O)c[nH]1 + C ⇌ CCC + Cc1nc(O)c[nH]1                              exchange of groups with methane                  4.1